Vibrations, calculated (gas phase, harmonic)

N#Cc1ncn[nH]1, C3H2N4

Frequencies (harmonic, cm-1): 173, 173, 466, 541, 585, 591, 693, 728, 911, 976, 1046, 1141, 1207, 1286, 1312, 1411, 1475, 1565, 2301, 3284, 3660
Zero-point energy: 1.582 eV
Entropy at 298.15 K (vibrations below 60 cm^-1 counted as 60): 311.0 J/(mol K)
Rotational constants (GHz): 9.948, 2.071, 1.714

C=C(C)C(=O)CCC(=O)Cl, C7H9ClO2

Frequencies (harmonic, cm-1): 31, 44, 53, 98, 174, 203, 239, 268, 326, 341, 413, 453, 482, 499, 570, 596, 686, 743, 757, 933, 948, 953, 960, 1004, 1010, 1063, 1074, 1111, 1207, 1254, 1328, 1383, 1408, 1422, 1446, 1450, 1463, 1480, 1499, 1685, 1735, 1848, 3051, 3058, 3071, 3109, 3121, 3130, 3142, 3157, 3246
Zero-point energy: 4.012 eV
Entropy at 298.15 K (vibrations below 60 cm^-1 counted as 60): 438.6 J/(mol K)
Rotational constants (GHz): 2.830, 0.515, 0.491

FC(F)(F)c1ccc(Cc2ccccc2)[nH]1, C12H10F3N

Frequencies (harmonic, cm-1): 11, 16, 28, 51, 111, 130, 209, 237, 313, 335, 370, 400, 410, 425, 486, 509, 555, 583, 590, 627, 643, 694, 707, 718, 748, 783, 796, 833, 862, 869, 927, 942, 965, 990, 1005, 1008, 1019, 1050, 1055, 1099, 1124, 1154, 1173, 1189, 1199, 1215, 1230, 1248, 1275, 1321, 1340, 1360, 1367, 1454, 1482, 1487, 1496, 1533, 1555, 1633, 1640, 1654, 3039, 3092, 3170, 3173, 3188, 3198, 3209, 3251, 3270, 3645
Zero-point energy: 5.360 eV
Entropy at 298.15 K (vibrations below 60 cm^-1 counted as 60): 487.1 J/(mol K)
Rotational constants (GHz): 0.950, 0.294, 0.258

C#CCc1ccc(CO)o1, C8H8O2

Frequencies (harmonic, cm-1): 40, 66, 111, 131, 202, 253, 287, 318, 363, 426, 457, 620, 640, 648, 663, 723, 754, 810, 860, 943, 956, 960, 994, 1007, 1034, 1055, 1187, 1219, 1232, 1241, 1270, 1342, 1370, 1417, 1421, 1479, 1502, 1619, 1665, 2187, 3027, 3038, 3072, 3128, 3260, 3274, 3463, 3841
Zero-point energy: 3.817 eV
Entropy at 298.15 K (vibrations below 60 cm^-1 counted as 60): 410.2 J/(mol K)
Rotational constants (GHz): 4.265, 0.653, 0.588

NC[C@@H](C[SiH3])C(F)F, C4H11F2NSi

Frequencies (harmonic, cm-1): 57, 83, 102, 165, 212, 250, 298, 318, 354, 420, 474, 519, 560, 610, 656, 738, 832, 854, 898, 941, 969, 972, 1000, 1036, 1048, 1096, 1120, 1138, 1184, 1241, 1248, 1328, 1341, 1368, 1408, 1415, 1456, 1462, 1511, 1667, 2212, 2256, 2261, 3030, 3036, 3050, 3079, 3090, 3106, 3514, 3601
Zero-point energy: 4.128 eV
Entropy at 298.15 K (vibrations below 60 cm^-1 counted as 60): 406.5 J/(mol K)
Rotational constants (GHz): 2.194, 1.203, 0.936

COC(=O)[C@@H]1CC[C@@](C)(NC(=O)c2ncn[nH]2)[C@@H](Cl)[C@@H](C(=O)O)N1, C13H18ClN5O5

Frequencies (harmonic, cm-1): 25, 29, 37, 51, 59, 65, 78, 85, 104, 122, 148, 158, 168, 188, 190, 207, 227, 236, 239, 280, 297, 312, 322, 340, 350, 364, 387, 420, 469, 497, 507, 534, 564, 571, 598, 626, 641, 659, 678, 688, 709, 717, 740, 770, 784, 802, 822, 839, 886, 905, 921, 944, 955, 967, 979, 994, 1010, 1024, 1041, 1052, 1084, 1122, 1127, 1158, 1167, 1185, 1196, 1202, 1210, 1211, 1227, 1243, 1257, 1266, 1284, 1289, 1304, 1318, 1332, 1336, 1348, 1351, 1386, 1390, 1405, 1412, 1418, 1420, 1478, 1484, 1496, 1497, 1501, 1508, 1510, 1527, 1530, 1554, 1607, 1742, 1791, 1823, 3028, 3034, 3051, 3060, 3065, 3067, 3088, 3109, 3129, 3134, 3150, 3151, 3183, 3278, 3544, 3581, 3659, 3775
Zero-point energy: 9.061 eV
Entropy at 298.15 K (vibrations below 60 cm^-1 counted as 60): 671.7 J/(mol K)
Rotational constants (GHz): 0.460, 0.117, 0.104